# Electron affinities of radicals (calculated, isolated molecules, 298.15 K, machine-learned potential, ±0.5 kcal/mol)

radical,anion,electron affinity (kcal/mol)
[C]#CNC(=O)N[Si](C)(C)C,[C-]#CNC(=O)N[Si](C)(C)C,67.9
C#C[N]C(=O)N[Si](C)(C)C,C#C[N-]C(=O)N[Si](C)(C)C,66.4
C#CNC(=O)[N][Si](C)(C)C,C#CNC(=O)[N-][Si](C)(C)C,75.9
CCc1cccc2c1[N]C=C2,CCc1cccc2cc[n-]c12,56.5
[CH2]C(=O)OC1CC(Br)CCC1=O,[CH2-]C(=O)OC1CC(Br)CCC1=O,47.7
CC(=O)O[C]1CC(Br)CCC1=O,CC(=O)O[C-]1CC(Br)CCC1=O,52.9
CC(=O)OC1CC(Br)C[CH]C1=O,CC(=O)OC1CC(Br)C[CH-]C1=O,53.6
[CH2]C(=O)NN1CCOC(c2ccccc2)C1,[CH2-]C(=O)NN1CCOC(c2ccccc2)C1,42.0
CC(=O)[N]N1CCOC(c2ccccc2)C1,CC(=O)[N-]N1CCOC(c2ccccc2)C1,50.3
CC(C)[CH]C(=O)N(C)C,CC(C)[CH-]C(=O)N(C)C,35.2
C1CCC2[N]CC2OC1,C1CCC2[N-]CC2OC1,18.7
C=CC1C[C](NC(C)=O)C(=O)O1,C=CC1C[C-](NC(C)=O)C(=O)O1,42.2
C=CC1CC([N]C(C)=O)C(=O)O1,C=CC1CC([N-]C(C)=O)C(=O)O1,73.1
[CH2]C(=O)NC1CC(C=C)OC1=O,C=CC1CC(NC([CH2-])=O)C(=O)O1,43.4